## Computed tautomers (gas phase, 298.15 K, ±1.5 kJ/mol)

tautomer A,tautomer B,ΔH (A to B) (kJ/mol),ΔG (A to B) (kJ/mol)
NC(=O)CC(=O)CBr,NC(O)=CC(=O)CBr,12,15
NC(=O)CC(=O)CBr,NC(=O)CC(O)=CBr,30,31
NC(=O)CC(=O)CBr,NC(=O)C=C(O)CBr,-7,-4
NC(=O)CC(=O)CBr,N=C(O)CC(=O)CBr,56,57